Calculated conformers (gas phase, atoms numbered as in the SMILES, hydrogens last, ±0.004 eV)

**CC[C@H]1C(=O)NC(=O)[C@@H]1Oc1ccccc1**

| conformer | shape | relative energy (eV) |
| --- | --- | --- |
| 1 | C1-C2-C3-C4 177°; C7-C9-O10-C11 96°; C9-O10-C11-C12 -29° | 0.000 |
| 2 | C1-C2-C3-C4 -57°; C7-C9-O10-C11 91°; C9-O10-C11-C12 161° | 0.045 |
| 3 | C1-C2-C3-C4 -58°; C7-C9-O10-C11 89°; C9-O10-C11-C12 163° | 0.048 |
| 4 | C1-C2-C3-C4 -59°; C7-C9-O10-C11 170°; C9-O10-C11-C12 -1° | 0.068 |
| 5 | C1-C2-C3-C4 67°; C7-C9-O10-C11 91°; C9-O10-C11-C12 160° | 0.073 |

**CC[C@H]1C(=O)NC(=O)[C@H]1S**

| conformer | shape | relative energy (eV) |
| --- | --- | --- |
| 1 | C1-C2-C3-C4 171°; C7-C9-S10-H19 -52° | 0.000 |
| 2 | C1-C2-C3-C4 74°; C7-C9-S10-H19 -52° | 0.040 |
| 3 | C1-C2-C3-C4 -51°; C7-C9-S10-H19 -42° | 0.049 |
| 4 | C1-C2-C3-C4 67°; C7-C9-S10-H19 -45° | 0.067 |
| 5 | C1-C2-C3-C4 171°; C7-C9-S10-H19 58° | 0.069 |